Conformers, computed (isolated molecules, atoms numbered as in the SMILES, hydrogens last, machine-learned potential, ±0.4 kJ/mol):

CN(C)/C=C\CO

conformer: shape | relative energy (kJ/mol)
1: C1-N2-C4-C5 11°; C4-C5-C6-O7 73°; C5-C6-O7-H18 36° | 0.0
2: C1-N2-C4-C5 155°; C4-C5-C6-O7 -30°; C5-C6-O7-H18 26° | 0.8
3: C1-N2-C4-C5 -166°; C4-C5-C6-O7 144°; C5-C6-O7-H18 178° | 10.2
4: C1-N2-C4-C5 -6°; C4-C5-C6-O7 79°; C5-C6-O7-H18 168° | 10.9

18
CN(C)/C=C\CO conformer 1, 0.0 kJ/mol
C 0.8394 -0.8339 -0.8757
N 0.6706 0.5709 -0.5725
C 0.9849 1.4511 -1.6790
C -0.3252 0.9916 0.2749
C -1.1457 0.3126 1.1062
C -1.2473 -1.1605 1.3517
O -0.1518 -1.6906 2.1115
H 1.7890 -0.9624 -1.3922
H 0.8631 -1.4149 0.0421
H 0.0433 -1.2118 -1.5276
H 0.9147 2.4873 -1.3570
H 0.3080 1.3042 -2.5292
H 2.0031 1.2627 -2.0159
H -0.4154 2.0714 0.2870
H -1.7780 0.9418 1.7184
H -1.2627 -1.7367 0.4305
H -2.1829 -1.3640 1.8759
H 0.0931 -1.0187 2.7509

18
CN(C)/C=C\CO conformer 2, 0.8 kJ/mol
C -1.4759 1.3406 -0.8437
N -0.4448 0.3853 -0.4701
C 0.6543 0.3941 -1.4344
C 0.0194 0.6096 0.8599
C 0.5727 -0.3427 1.6132
C 0.7257 -1.7852 1.2225
O -0.2770 -2.2605 0.3504
H -2.2977 1.2864 -0.1338
H -1.8552 1.0951 -1.8336
H -1.0929 2.3701 -0.8618
H 1.1695 1.3623 -1.4591
H 1.3740 -0.3795 -1.1768
H 0.2577 0.1823 -2.4262
H -0.0831 1.6228 1.2427
H 0.9493 -0.0548 2.5860
H 1.7213 -1.9357 0.7821
H 0.6893 -2.3997 2.1226
H -0.6065 -1.4904 -0.1401

18
CN(C)/C=C\CO conformer 3, 10.2 kJ/mol
C 1.1226 -1.5127 1.4804
N 0.2739 -0.6638 0.6644
C -0.8478 -1.4144 0.1191
C 1.0051 0.0758 -0.2868
C 0.5263 1.1180 -0.9730
C -0.8305 1.7040 -0.7872
O -0.7120 3.1135 -0.9543
H 0.5311 -1.9520 2.2814
H 1.5785 -2.3277 0.9002
H 1.9148 -0.9173 1.9280
H -1.4270 -1.8358 0.9395
H -0.5149 -2.2358 -0.5303
H -1.4972 -0.7642 -0.4592
H 2.0330 -0.2386 -0.4463
H 1.1637 1.6003 -1.7006
H -1.1991 1.4525 0.2118
H -1.5358 1.3002 -1.5236
H -1.5848 3.4980 -0.8635

18
CN(C)/C=C\CO conformer 4, 10.9 kJ/mol
C 0.8025 -0.9363 -0.7964
N -0.2525 -1.1464 0.1745
C -1.3226 -2.0106 -0.2868
C -0.6525 -0.1024 0.9821
C -0.1729 1.1461 1.1493
C 0.9087 1.8679 0.4138
O 0.3925 2.3473 -0.8379
H 0.9139 -1.8446 -1.3844
H 0.5911 -0.0983 -1.4684
H 1.7457 -0.7539 -0.2876
H -2.0190 -2.1935 0.5286
H -0.9077 -2.9651 -0.6055
H -1.8787 -1.5748 -1.1251
H -1.4999 -0.3761 1.6001
H -0.7002 1.7282 1.8921
H 1.7815 1.2416 0.2341
H 1.2341 2.7137 1.0226
H 1.0360 2.9574 -1.2051

CN(C)/C=C/P(=O)(O)O

1: C1-N2-C4-C5 160°; C4-C5-P6-O7 0°; C5-P6-O8-H18 101°; C5-P6-O9-H19 170° | 0.0
2: C1-N2-C4-C5 6°; C4-C5-P6-O7 -114°; C5-P6-O8-H18 -133°; C5-P6-O9-H19 149° | 5.7
3: C1-N2-C4-C5 158°; C4-C5-P6-O7 142°; C5-P6-O8-H18 -174°; C5-P6-O9-H19 -119° | 9.5
4: C1-N2-C4-C5 -7°; C4-C5-P6-O7 -5°; C5-P6-O8-H18 64°; C5-P6-O9-H19 165° | 10.6
5: C1-N2-C4-C5 158°; C4-C5-P6-O7 -114°; C5-P6-O8-H18 -141°; C5-P6-O9-H19 -47° | 13.0

19
CN(C)/C=C/P(=O)(O)O conformer 1, 0.0 kJ/mol
C -0.3261 2.2728 1.4880
N -0.6281 1.3112 0.4491
C -2.0246 1.0589 0.1845
C 0.2809 0.3486 0.1613
C 0.0518 -0.8206 -0.4822
P 1.4268 -1.8438 -0.8106
O 2.7122 -1.3219 -0.3436
O 1.4468 -2.1882 -2.3775
O 0.9524 -3.2468 -0.2361
H -0.6736 1.9361 2.4693
H 0.7489 2.4254 1.5353
H -0.8034 3.2244 1.2594
H -2.4323 0.2847 0.8429
H -2.5847 1.9786 0.3336
H -2.1534 0.7379 -0.8475
H 1.2954 0.5734 0.4698
H -0.9332 -1.1363 -0.7926
H 2.0956 -1.6351 -2.8210
H 1.5487 -3.9593 -0.4822

19
CN(C)/C=C/P(=O)(O)O conformer 2, 5.7 kJ/mol
C -1.1581 0.5957 1.9185
N -0.5414 1.1876 0.7548
C 0.0510 2.4959 0.9375
C -0.0262 0.3699 -0.2003
C -0.1295 -0.9770 -0.2476
P 0.4369 -1.9035 -1.6160
O -0.5284 -2.6284 -2.4462
O 1.2912 -0.8512 -2.4645
O 1.5148 -2.8746 -0.9555
H -1.9238 -0.1136 1.6105
H -0.4295 0.0717 2.5465
H -1.6291 1.3797 2.5057
H 0.4058 2.8685 -0.0203
H 0.8937 2.4707 1.6354
H -0.6972 3.1863 1.3227
H 0.4954 0.8882 -0.9946
H -0.6068 -1.5398 0.5420
H 1.0348 -0.9209 -3.3886
H 1.5460 -3.7052 -1.4399

19
CN(C)/C=C/P(=O)(O)O conformer 3, 9.5 kJ/mol
C 2.3643 -0.3614 1.2001
N 0.9935 0.0957 1.1110
C 0.1997 -0.0205 2.3114
C 0.3683 0.0413 -0.0942
C -0.9665 0.0140 -0.3072
P -1.6735 0.0124 -1.9051
O -2.8596 -0.8247 -2.0815
O -0.4096 -0.3138 -2.8171
O -1.9916 1.5307 -2.3199
H 2.4265 -1.4354 1.4021
H 2.8741 -0.1558 0.2622
H 2.8780 0.1717 1.9981
H -0.2479 -1.0152 2.4107
H 0.8334 0.1687 3.1740
H -0.5992 0.7185 2.2999
H 1.0415 0.0359 -0.9416
H -1.6739 -0.0285 0.5086
H -0.6186 -0.2526 -3.7528
H -2.9387 1.6191 -2.4586

19
CN(C)/C=C/P(=O)(O)O conformer 4, 10.6 kJ/mol
C 0.3141 0.0073 -2.2341
N -0.5763 0.6163 -1.2753
C -1.1322 1.9046 -1.6324
C -0.4405 0.3034 0.0367
C 0.3712 -0.6406 0.5678
P 0.2734 -0.9058 2.2932
O -0.5940 0.0034 3.0330
O -0.1643 -2.4230 2.5486
O 1.8155 -0.9010 2.7236
H -0.0141 0.2672 -3.2372
H 0.2856 -1.0760 -2.1306
H 1.3483 0.3427 -2.1014
H -1.8363 2.2171 -0.8657
H -0.3575 2.6714 -1.7275
H -1.6616 1.8269 -2.5804
H -1.0762 0.8693 0.7080
H 1.0583 -1.2202 -0.0323
H 0.4813 -3.0581 2.2296
H 1.9053 -0.8050 3.6764

CN(C)/C=C\P(=O)(O)O

1: C1-N2-C4-C5 166°; C4-C5-P6-O7 59°; C5-P6-O8-H18 -126°; C5-P6-O9-H19 166° | 0.0
2: C1-N2-C4-C5 1°; C4-C5-P6-O7 -43°; C5-P6-O8-H18 152°; C5-P6-O9-H19 45° | 3.6
3: C1-N2-C4-C5 -83°; C4-C5-P6-O7 96°; C5-P6-O8-H18 -123°; C5-P6-O9-H19 30° | 4.0
4: C1-N2-C4-C5 145°; C4-C5-P6-O7 -147°; C5-P6-O8-H18 17°; C5-P6-O9-H19 119° | 5.0
5: C1-N2-C4-C5 -163°; C4-C5-P6-O7 37°; C5-P6-O8-H18 163°; C5-P6-O9-H19 73° | 8.1

19
CN(C)/C=C\P(=O)(O)O conformer 1, 0.0 kJ/mol
C -2.4069 0.9539 0.9679
N -1.2707 0.4466 0.2291
C -1.2284 -0.9904 0.0550
C -0.1838 1.2328 0.0762
C 1.0868 0.9615 -0.3238
P 1.8860 -0.5370 -0.7485
O 1.3816 -1.3741 -1.8441
O 3.3843 -0.0535 -1.0182
O 1.9733 -1.3243 0.6375
H -2.4033 0.6010 2.0032
H -3.3305 0.6224 0.4953
H -2.3887 2.0404 0.9720
H -0.6291 -1.2505 -0.8135
H -0.8187 -1.4894 0.9368
H -2.2441 -1.3454 -0.1082
H -0.3982 2.2716 0.2994
H 1.7321 1.8236 -0.4074
H 3.6539 -0.3428 -1.8941
H 2.2043 -2.2462 0.4855

19
CN(C)/C=C\P(=O)(O)O conformer 2, 3.6 kJ/mol
C -0.6350 0.7073 -1.3058
N 0.0320 -0.5768 -1.2195
C 0.5396 -1.1108 -2.4649
C 0.4701 -1.0974 -0.0547
C 0.4111 -0.6324 1.2227
P -0.0340 0.9460 1.8464
O 0.4551 2.1529 1.1863
O 0.4496 0.7800 3.3604
O -1.6325 1.0154 1.9477
H 0.0619 1.5419 -1.2325
H -1.3655 0.8023 -0.5066
H -1.1607 0.7505 -2.2577
H -0.2652 -1.1743 -3.1964
H 0.9417 -2.1071 -2.2999
H 1.3319 -0.4807 -2.8773
H 0.9268 -2.0716 -0.1890
H 0.7997 -1.3057 1.9736
H 0.6790 1.6387 3.7268
H -2.0055 0.2220 2.3406

19
CN(C)/C=C\P(=O)(O)O conformer 3, 4.0 kJ/mol
C 1.2694 0.0545 -1.2802
N 0.2329 0.7789 -0.5274
C 0.2182 2.1927 -0.8868
C 0.3930 0.6032 0.8800
C -0.0758 -0.4637 1.5330
P -0.9774 -1.7814 0.7259
O -0.1462 -2.9272 0.3597
O -2.1348 -2.1594 1.7449
O -1.7545 -1.0480 -0.4219
H 2.2675 0.4511 -1.0668
H 1.0666 0.1630 -2.3439
H 1.2413 -1.0010 -1.0197
H 0.0422 2.2877 -1.9556
H -0.5852 2.6964 -0.3546
H 1.1688 2.6818 -0.6429
H 0.9338 1.3888 1.4037
H 0.1247 -0.5586 2.5910
H -2.0700 -3.0923 1.9680
H -1.2147 -0.2664 -0.7064

19
CN(C)/C=C\P(=O)(O)O conformer 4, 5.0 kJ/mol
C -0.0402 1.5001 1.7960
N -0.2182 0.6507 0.6218
C -1.3298 1.1298 -0.2112
C 0.9903 0.5713 -0.1404
C 1.3692 -0.5329 -0.7877
P 0.5121 -2.1065 -0.7350
O 1.3934 -3.2635 -0.8280
O -0.3965 -2.0016 0.5318
O -0.5134 -2.0259 -1.9604
H -0.9616 1.5076 2.3736
H 0.2075 2.5305 1.5146
H 0.7584 1.1005 2.4158
H -1.1441 2.1417 -0.5872
H -1.4671 0.4552 -1.0525
H -2.2374 1.1376 0.3891
H 1.5905 1.4790 -0.1798
H 2.2815 -0.5053 -1.3684
H -0.4774 -1.0435 0.7985
H -0.3172 -2.7248 -2.5907

CN(C)/C=C\c1ccc(F)cc1

1: C1-N2-C4-C5 -60°; C4-C5-C6-C7 162° | 0.0
2: C1-N2-C4-C5 -18°; C4-C5-C6-C7 97° | 6.3

CN(C)/C=C/c1ccc(N)cc1

1: C1-N2-C4-C5 7°; C4-C5-C6-C7 159°; C8-C9-N10-H23 29° | 0.0
2: C1-N2-C4-C5 -7°; C4-C5-C6-C7 25°; C8-C9-N10-H23 -28° | 0.2
3: C1-N2-C4-C5 147°; C4-C5-C6-C7 -170°; C8-C9-N10-H23 -27° | 1.4

CN(C)/C=C\c1ccc(N)cc1

1: C1-N2-C4-C5 59°; C4-C5-C6-C7 22°; C8-C9-N10-H23 -156° | 0.0
2: C1-N2-C4-C5 -148°; C4-C5-C6-C7 -128°; C8-C9-N10-H23 156° | 5.2